## Conformers (computed, gas phase, atoms numbered as in the SMILES, hydrogens last, ±0.1 kcal/mol)

### CO/N=C/C=C\C(C)C

conformer	shape	ΔE (kcal/mol)
1	C1-O2-N3-C4 -180°; N3-C4-C5-C6 -180°; C5-C6-C7-C8 -119°	0.00
2	C1-O2-N3-C4 -176°; N3-C4-C5-C6 23°; C5-C6-C7-C8 143°	2.39
3	C1-O2-N3-C4 179°; N3-C4-C5-C6 -180°; C5-C6-C7-C8 63°	3.05

### CO/N=C\C=C/C(C)C

conformer	shape	ΔE (kcal/mol)
1	C1-O2-N3-C4 -180°; N3-C4-C5-C6 -180°; C5-C6-C7-C8 120°	0.00
2	C1-O2-N3-C4 180°; N3-C4-C5-C6 55°; C5-C6-C7-C8 120°	3.04
3	C1-O2-N3-C4 -180°; N3-C4-C5-C6 180°; C5-C6-C7-C8 -64°	3.19
4	C1-O2-N3-C4 179°; N3-C4-C5-C6 -179°; C5-C6-C7-C8 9°	3.45